# Calculated bond strengths (isolated molecules, 298.15 K, machine-learned potential, ±2 kJ/mol)

## CC(C)c1cncc(CN)c1

| bond | radicals formed | bond dissociation enthalpy (kJ/mol) |
| --- | --- | --- |
| C-C | [CH3] + C[CH]c1cncc(CN)c1 | 323 |
| C-C | C[CH]C + NCc1c[c]cnc1 | 424 |
| C-C | CC(C)c1c[c]cnc1 + [CH2]N | 401 |
| C-N | [CH2]c1cncc(C(C)C)c1 + [NH2] | 308 |
| C-H | [CH2]C(C)c1cncc(CN)c1 + [H] | 426 |
| C-H | C[C](C)c1cncc(CN)c1 + [H] | 365 |
| C-H | CC(C)c1[c]ncc(CN)c1 + [H] | 445 |
| C-H | CC(C)c1cn[c]c(CN)c1 + [H] | 447 |
| C-H | CC(C)c1cncc([CH]N)c1 + [H] | 336 |
| N-H | CC(C)c1cncc(C[NH])c1 + [H] | 419 |
| C-H | CC(C)c1[c]c(CN)cnc1 + [H] | 466 |

## CC(C)c1cncc(Cc2ccccc2)c1

| bond | radicals formed | bond dissociation enthalpy (kJ/mol) |
| --- | --- | --- |
| C-C | [CH3] + C[CH]c1cncc(Cc2ccccc2)c1 | 321 |
| C-C | C[CH]C + [c]1cncc(Cc2ccccc2)c1 | 425 |
| C-C | CC(C)c1c[c]cnc1 + [CH2]c1ccccc1 | 382 |
| C-C | [CH2]c1cncc(C(C)C)c1 + [c]1ccccc1 | 381 |
| C-H | [CH2]C(C)c1cncc(Cc2ccccc2)c1 + [H] | 425 |
| C-H | C[C](C)c1cncc(Cc2ccccc2)c1 + [H] | 365 |
| C-H | CC(C)c1[c]ncc(Cc2ccccc2)c1 + [H] | 446 |
| C-H | CC(C)c1cn[c]c(Cc2ccccc2)c1 + [H] | 447 |
| C-H | CC(C)c1cncc([CH]c2ccccc2)c1 + [H] | 350 |
| C-H | CC(C)c1cncc(Cc2[c]cccc2)c1 + [H] | 471 |
| C-H | CC(C)c1cncc(Cc2c[c]ccc2)c1 + [H] | 471 |
| C-H | CC(C)c1cncc(Cc2cc[c]cc2)c1 + [H] | 473 |
| C-H | CC(C)c1[c]c(Cc2ccccc2)cnc1 + [H] | 467 |